Conformers (calculated, isolated molecules, atoms numbered as in the SMILES, hydrogens last, ±0.4 kJ/mol)

C[Si](C)(C)[C@H]1C=CCC[C@@H]1B(O)O:

conformer: shape | energy above the lowest (kJ/mol)
- 1: C1-Si2-C5-C6 -67°; C9-C10-B11-O12 91°; C10-B11-O12-H31 -178°; C10-B11-O13-H32 2° | 0.0
- 2: C1-Si2-C5-C6 61°; C9-C10-B11-O12 -88°; C10-B11-O12-H31 177°; C10-B11-O13-H32 -175° | 14.7
- 3: C1-Si2-C5-C6 -65°; C9-C10-B11-O12 25°; C10-B11-O12-H31 176°; C10-B11-O13-H32 -178° | 17.5

C[Si](C)(C)[C@H]1C=CCC[C@H]1C(F)(F)F:

- 1: C1-Si2-C5-C6 -76°; C9-C10-C11-F12 175° | 0.0
- 2: C1-Si2-C5-C6 61°; C9-C10-C11-F12 76° | 10.8

C[Si](C)(C)[C@H]1C=CCC[C@@H]1C(F)(F)F:

- 1: C1-Si2-C5-C6 173°; C9-C10-C11-F12 -69° | 0.0
- 2: C1-Si2-C5-C6 176°; C9-C10-C11-F12 59° | 3.4
- 3: C1-Si2-C5-C6 21°; C9-C10-C11-F12 56° | 5.4